# Heats of reaction (calculated, gas phase, 298.15 K, ±0.5 to 1.1 kcal/mol)

reaction: type, ΔH (kcal/mol), ΔG (kcal/mol)
NCCOC(=O)c1cccc(F)c1 + chlorine (ClCl) → NC(Cl)COC(=O)c1cccc(F)c1 + hydrogen chloride (Cl): chlorination of a saturated carbon, -34.9, -33.5
NCCOC(=O)c1cccc(F)c1 + methane (C) → Cc1cccc(F)c1 + NCCOC=O: exchange of groups with methane, 9.2, 6.1
NCCOC(=O)c1cccc(F)c1 + chlorine (ClCl) → NCCOC(=O)c1cc(F)ccc1Cl + hydrogen chloride (Cl): chlorination of the aromatic ring, -23.9, -23.3
NCCOC(=O)c1cccc(F)c1 + chlorine (ClCl) → NCC(Cl)OC(=O)c1cccc(F)c1 + hydrogen chloride (Cl): chlorination of a saturated carbon, -30.9, -29.9
NCCOC(=O)c1cccc(F)c1 + water (O) → ethanolamine (NCCO) + O=C(O)c1cccc(F)c1: hydrolysis of the C(=O)-O bond, 2.9, 1.6
NCCOC(=O)c1cccc(F)c1 + nitric acid (O[N+](=O)[O-]) → NCCOC(=O)c1cc(F)cc([N+](=O)[O-])c1 + water (O): nitration of the aromatic ring with nitric acid, -28.0, -26.3
NCCOC(=O)c1cccc(F)c1 + methane (C) → ethylamine (CCN) + COC(=O)c1cccc(F)c1: exchange of groups with methane, 5.6, 3.3
NCCOC(=O)c1cccc(F)c1 + chlorine (ClCl) → NCCOC(=O)c1cc(F)cc(Cl)c1 + hydrogen chloride (Cl): chlorination of the aromatic ring, -28.3, -27.7
c1ccc(COCC2CC2)cc1 + chlorine (ClCl) → Clc1ccccc1COCC1CC1 + hydrogen chloride (Cl): chlorination of the aromatic ring, -29.9, -29.4
c1ccc(COCC2CC2)cc1 + hydrogen ([H][H]) → CC(C)COCc1ccccc1: opening of the three-membered ring with hydrogen, -38.2, -30.2
c1ccc(COCC2CC2)cc1 + methane (C) → methylcyclopropane (CC1CC1) + methoxymethylbenzene (COCc1ccccc1): exchange of groups with methane, 5.9, 3.5
c1ccc(COCC2CC2)cc1 + chlorine (ClCl) → ClC1CC1COCc1ccccc1 + hydrogen chloride (Cl): chlorination of a saturated carbon, -28.9, -27.7
c1ccc(COCC2CC2)cc1 + nitric acid (O[N+](=O)[O-]) → O=[N+]([O-])c1ccc(COCC2CC2)cc1 + water (O): nitration of the aromatic ring with nitric acid, -30.8, -29.2
c1ccc(COCC2CC2)cc1 + chlorine (ClCl) → Clc1ccc(COCC2CC2)cc1 + hydrogen chloride (Cl): chlorination of the aromatic ring, -29.5, -28.9
c1ccc(COCC2CC2)cc1 + methane (C) → methoxymethylcyclopropane (COCC1CC1) + toluene (Cc1ccccc1): exchange of groups with methane, 4.9, 1.6
c1ccc(COCC2CC2)cc1 + hydrogen ([H][H]) → CCCCOCc1ccccc1: opening of the three-membered ring with hydrogen, -36.4, -28.3
C=CCOC(=O)C(N)c1ccccc1 + hydrogen chloride (Cl) → NC(C(=O)OCCCCl)c1ccccc1: addition of hydrogen chloride to the C=C bond, -17.1, -5.8
C=CCOC(=O)C(N)c1ccccc1 + nitric acid (O[N+](=O)[O-]) → C=CCOC(=O)C(N)c1ccc([N+](=O)[O-])cc1 + water (O): nitration of the aromatic ring with nitric acid, -30.9, -29.0
C=CCOC(=O)C(N)c1ccccc1 + hydrogen bromide (Br) → CC(Br)COC(=O)C(N)c1ccccc1: addition of hydrogen bromide to the C=C bond, -21.2, -9.7
C=CCOC(=O)C(N)c1ccccc1 + hydrogen ([H][H]) → CCCOC(=O)C(N)c1ccccc1: hydrogenation of the C=C bond, -32.5, -23.5
C=CCOC(=O)C(N)c1ccccc1 + bromine (BrBr) → NC(C(=O)OCC(Br)CBr)c1ccccc1: addition of bromine to the C=C bond, -29.8, -17.5
C=CCOC(=O)C(N)c1ccccc1 + water (O) → CC(O)COC(=O)C(N)c1ccccc1: addition of water to the C=C bond, -14.2, -2.3
C=CCOC(=O)C(N)c1ccccc1 + 1,3-butadiene (C=CC=C) → NC(C(=O)OCC1CC=CCC1)c1ccccc1: Diels-Alder reaction with 1,3-butadiene, -41.5, -26.4
C=CCOC(=O)C(N)c1ccccc1 + chlorine (ClCl) → C=CC(Cl)OC(=O)C(N)c1ccccc1 + hydrogen chloride (Cl): chlorination of a saturated carbon, -29.7, -28.9
NCc1ccc(C2CC2)o1 + hydrogen ([H][H]) → CC(C)c1ccc(CN)o1: opening of the three-membered ring with hydrogen, -37.5, -29.6
NCc1ccc(C2CC2)o1 + nitric acid (O[N+](=O)[O-]) → NCc1oc(C2CC2)cc1[N+](=O)[O-] + water (O): nitration of the aromatic ring with nitric acid, -29.5, -27.7
NCc1ccc(C2CC2)o1 + chlorine (ClCl) → NCc1oc(C2CC2)cc1Cl + hydrogen chloride (Cl): chlorination of the aromatic ring, -27.1, -26.7
NCc1ccc(C2CC2)o1 + hydrogen ([H][H]) → CCCc1ccc(CN)o1: opening of the three-membered ring with hydrogen, -36.5, -28.7
NCc1ccc(C2CC2)o1 + chlorine (ClCl) → NCc1cc(Cl)c(C2CC2)o1 + hydrogen chloride (Cl): chlorination of the aromatic ring, -26.6, -26.2
NCc1ccc(C2CC2)o1 + methane (C) → methylamine (CN) + Cc1ccc(C2CC2)o1: exchange of groups with methane, 3.9, 2.0
NCc1ccc(C2CC2)o1 + chlorine (ClCl) → NCc1ccc(C2CC2Cl)o1 + hydrogen chloride (Cl): chlorination of a saturated carbon, -28.5, -27.9
NCc1ccc(C2CC2)o1 + chlorine (ClCl) → NCc1ccc(C2(Cl)CC2)o1 + hydrogen chloride (Cl): chlorination of a saturated carbon, -28.0, -27.2
Fc1ccc(C2CCN2)cc1 + nitric acid (O[N+](=O)[O-]) → O=[N+]([O-])c1cc(C2CCN2)ccc1F + water (O): nitration of the aromatic ring with nitric acid, -23.9, -22.5
Fc1ccc(C2CCN2)cc1 + chlorine (ClCl) → Fc1ccc(C2CCN2)c(Cl)c1 + hydrogen chloride (Cl): chlorination of the aromatic ring, -29.5, -28.8
Fc1ccc(C2CCN2)cc1 + chlorine (ClCl) → Fc1ccc(C2CC(Cl)N2)cc1 + hydrogen chloride (Cl): chlorination of a saturated carbon, -34.9, -34.4
Fc1ccc(C2CCN2)cc1 + nitric acid (O[N+](=O)[O-]) → O=[N+]([O-])c1cc(F)ccc1C1CCN1 + water (O): nitration of the aromatic ring with nitric acid, -28.0, -26.2
Fc1ccc(C2CCN2)cc1 + chlorine (ClCl) → Fc1ccc(C2CCN2)cc1Cl + hydrogen chloride (Cl): chlorination of the aromatic ring, -27.0, -26.5
Fc1ccc(C2CCN2)cc1 + chlorine (ClCl) → Fc1ccc(C2NCC2Cl)cc1 + hydrogen chloride (Cl): chlorination of a saturated carbon, -30.9, -30.4
N#CCSCCl + water (O) → NC(=O)CSCCl: addition of water to the C≡N bond, -19.3, -8.0
N#CCSCCl + hydrogen peroxide (OO) → N#CCS(=O)CCl + water (O): oxidation of the sulfur atom with hydrogen peroxide, -48.3, -46.8
N#CCSCCl + chlorine (ClCl) → N#CC(Cl)SCCl + hydrogen chloride (Cl): chlorination of a saturated carbon, -21.4, -20.8
N#CCSCCl + methane (C) → hydrogen cyanide (C#N) + CCSCCl: exchange of groups with methane, 6.5, 6.0
N#CCSCCl + chlorine (ClCl) → N#CCSC(Cl)Cl + hydrogen chloride (Cl): chlorination of a saturated carbon, -23.3, -22.7
N#CCSCCl + water (O) → N#CCSCO + hydrogen chloride (Cl): exchange of chlorine for hydroxyl, 3.2, 3.6
N#CCSCCl + methane (C) → acetonitrile (CC#N) + CSCCl: exchange of groups with methane, -1.0, -2.4
CCc1cc(Cl)on1 + chlorine (ClCl) → CC(Cl)c1cc(Cl)on1 + hydrogen chloride (Cl): chlorination of a saturated carbon, -28.5, -27.7
CCc1cc(Cl)on1 + chlorine (ClCl) → ClCCc1cc(Cl)on1 + hydrogen chloride (Cl): chlorination of a saturated carbon, -27.9, -27.1
CCc1cc(Cl)on1 + chlorine (ClCl) → CCc1noc(Cl)c1Cl + hydrogen chloride (Cl): chlorination of the aromatic ring, -25.0, -24.4
CCc1cc(Cl)on1 + nitric acid (O[N+](=O)[O-]) → CCc1noc(Cl)c1[N+](=O)[O-] + water (O): nitration of the aromatic ring with nitric acid, -22.8, -20.9
COc1sncc1Cl + chlorine (ClCl) → COc1snc(Cl)c1Cl + hydrogen chloride (Cl): chlorination of the aromatic ring, -28.5, -28.0
COc1sncc1Cl + nitric acid (O[N+](=O)[O-]) → COc1snc([N+](=O)[O-])c1Cl + water (O): nitration of the aromatic ring with nitric acid, -21.9, -20.6
COc1sncc1Cl + chlorine (ClCl) → ClCOc1sncc1Cl + hydrogen chloride (Cl): chlorination of a saturated carbon, -28.3, -27.5
Cc1oc(NC2CCCC(C(C)(C)C)S2)nc1C=CN + hydrogen bromide (Br) → Cc1oc(NC2CCCC(C(C)(C)C)S2)nc1CC(N)Br: addition of hydrogen bromide to the C=C bond, -14.7, -3.1
Cc1oc(NC2CCCC(C(C)(C)C)S2)nc1C=CN + hydrogen chloride (Cl) → Cc1oc(NC2CCCC(C(C)(C)C)S2)nc1C(Cl)CN: addition of hydrogen chloride to the C=C bond, -3.5, 7.3
Cc1oc(NC2CCCC(C(C)(C)C)S2)nc1C=CN + hydrogen ([H][H]) → Cc1oc(NC2CCCC(C(C)(C)C)S2)nc1CCN: hydrogenation of the C=C bond, -16.7, -8.3
Cc1oc(NC2CCCC(C(C)(C)C)S2)nc1C=CN + chlorine (ClCl) → CC(C)(C)C1CCCC(Nc2nc(C=CN)c(CCl)o2)S1 + hydrogen chloride (Cl): chlorination of a saturated carbon, -23.9, -23.6
Cc1oc(NC2CCCC(C(C)(C)C)S2)nc1C=CN + chlorine (ClCl) → Cc1oc(NC2CCCC(Cl)(C(C)(C)C)S2)nc1C=CN + hydrogen chloride (Cl): chlorination of a saturated carbon, -30.4, -29.0
Cc1oc(NC2CCCC(C(C)(C)C)S2)nc1C=CN + water (O) → Cc1oc(NC2CCCC(C(C)(C)C)S2)nc1CC(N)O: addition of water to the C=C bond, -5.7, 6.0
Cc1oc(NC2CCCC(C(C)(C)C)S2)nc1C=CN + methane (C) → isobutane (CC(C)C) + Cc1oc(NC2CCCC(C)S2)nc1C=CN: exchange of groups with methane, 4.3, 1.8
Cc1oc(NC2CCCC(C(C)(C)C)S2)nc1C=CN + bromine (BrBr) → Cc1oc(NC2CCCC(C(C)(C)C)S2)nc1C(Br)C(N)Br: addition of bromine to the C=C bond, -18.2, -6.0
NCc1cccc(NC(=O)CCl)c1 + water (O) → NCc1cccc(NC(=O)CO)c1 + hydrogen chloride (Cl): exchange of chlorine for hydroxyl, 3.9, 4.4
NCc1cccc(NC(=O)CCl)c1 + chlorine (ClCl) → NC(Cl)c1cccc(NC(=O)CCl)c1 + hydrogen chloride (Cl): chlorination of a saturated carbon, -33.7, -32.6
NCc1cccc(NC(=O)CCl)c1 + chlorine (ClCl) → NCc1ccc(Cl)c(NC(=O)CCl)c1 + hydrogen chloride (Cl): chlorination of the aromatic ring, -29.7, -29.0
NCc1cccc(NC(=O)CCl)c1 + methane (C) → chloroethane (CCCl) + NCc1cccc(NC=O)c1: exchange of groups with methane, 6.8, 4.8
NCc1cccc(NC(=O)CCl)c1 + nitric acid (O[N+](=O)[O-]) → NCc1cccc(NC(=O)CCl)c1[N+](=O)[O-] + water (O): nitration of the aromatic ring with nitric acid, -27.0, -24.4
NCc1cccc(NC(=O)CCl)c1 + methane (C) → methylamine (CN) + Cc1cccc(NC(=O)CCl)c1: exchange of groups with methane, 4.3, 1.8
NCc1cccc(NC(=O)CCl)c1 + nitric acid (O[N+](=O)[O-]) → NCc1cc(NC(=O)CCl)cc([N+](=O)[O-])c1 + water (O): nitration of the aromatic ring with nitric acid, -29.8, -28.3
NCc1cccc(NC(=O)CCl)c1 + chlorine (ClCl) → NCc1cccc(NC(=O)C(Cl)Cl)c1 + hydrogen chloride (Cl): chlorination of a saturated carbon, -23.3, -22.5
C#CC1COC(CO)C1 + methane (C) → C#CC1COC(C)C1 + methanol (CO): exchange of groups with methane, 7.0, 4.8
C#CC1COC(CO)C1 + methane (C) → acetylene (C#C) + CC1COC(CO)C1: exchange of groups with methane, 6.4, 6.3
C#CC1COC(CO)C1 + chlorine (ClCl) → C#CC1(Cl)COC(CO)C1 + hydrogen chloride (Cl): chlorination of a saturated carbon, -27.9, -27.3
C#CC1COC(CO)C1 → C#CC1COC(C=O)C1 + hydrogen ([H][H]): loss of hydrogen from the alcohol, 20.9, 11.6
C#CC1COC(CO)C1 + chlorine (ClCl) → C#CC1COC(CO)C1Cl + hydrogen chloride (Cl): chlorination of a saturated carbon, -28.8, -28.5
C#CC1COC(CO)C1 + hydrogen ([H][H]) → C=CC1COC(CO)C1: hydrogenation of the C#C bond to C=C, -40.7, -31.8
C#CC1COC(CO)C1 → C#CC1COC(=C)C1 + water (O): loss of water, 5.4, -5.9
CC(N=O)c1ccccc1 + methane (C) → ethane (CC) + O=NCc1ccccc1: exchange of groups with methane, 5.5, 4.5
CC(N=O)c1ccccc1 + nitric acid (O[N+](=O)[O-]) → CC(N=O)c1ccc([N+](=O)[O-])cc1 + water (O): nitration of the aromatic ring with nitric acid, -30.0, -28.6
CC(N=O)c1ccccc1 + chlorine (ClCl) → O=NC(CCl)c1ccccc1 + hydrogen chloride (Cl): chlorination of a saturated carbon, -26.7, -26.2
CC(N=O)c1ccccc1 + chlorine (ClCl) → CC(N=O)c1cccc(Cl)c1 + hydrogen chloride (Cl): chlorination of the aromatic ring, -29.2, -28.6
CC(N=O)c1ccccc1 + chlorine (ClCl) → CC(N=O)c1ccc(Cl)cc1 + hydrogen chloride (Cl): chlorination of the aromatic ring, -29.2, -28.7
CC(N=O)c1ccccc1 + methane (C) → CCN=O + toluene (Cc1ccccc1): exchange of groups with methane, 3.8, 1.3
CC(N=O)c1ccccc1 + nitric acid (O[N+](=O)[O-]) → CC(N=O)c1ccccc1[N+](=O)[O-] + water (O): nitration of the aromatic ring with nitric acid, -27.1, -25.1
CC(N=O)c1ccccc1 + chlorine (ClCl) → CC(Cl)(N=O)c1ccccc1 + hydrogen chloride (Cl): chlorination of a saturated carbon, -29.0, -27.7